Tautomers, computed (isolated molecules, 298.15 K, ±0.019 eV):

tautomer A,tautomer B,ΔH (A to B) (eV),ΔG (A to B) (eV)
C=CCC=C(O)SC,C=CCCC(=O)SC,-0.853,-0.843
C=CCCSC(O)=CB(O)O,C=CCCSC(=O)CB(O)O,-0.708,-0.698